Reaction enthalpies from bond strengths, computed (gas phase, 298.15 K, bond dissociation enthalpies in kJ/mol, from a machine-learned potential, ±2 kJ/mol)

CC(=O)OC(C)C1CCC1 + N (ammonia) → CC(=O)ON + CCC1CCC1 (ethylcyclobutane)
Broken: O-C in CC(=O)OC(C)C1CCC1 377.2, N-H in N (ammonia) 448.6
Formed: O-N in CC(=O)ON 238.4, C-H in CCC1CCC1 (ethylcyclobutane) 411.1
ΔH = 825.8 - 649.5 = 176.3 kJ/mol